**Computed conformers (isolated molecules, atoms numbered as in the SMILES, hydrogens last, ±0.4 kJ/mol)**

**COC(=O)[C@H]1CC[C@H](Sc2cc(C(=O)O)n[nH]2)N1**

| conformer | shape | energy above the lowest (kJ/mol) |
| --- | --- | --- |
| 1 | C1-O2-C3-O4 1°; O2-C3-C5-C6 67°; C7-C8-S9-C10 -54°; C8-S9-C10-C11 134°; C11-C12-C13-O14 0°; hydrogen bond O15-H···N16 2.10 Å; hydrogen bond N17-H···N18 2.19 Å | 0.0 |
| 2 | C1-O2-C3-O4 1°; O2-C3-C5-C6 78°; C7-C8-S9-C10 -178°; C8-S9-C10-C11 -139°; C11-C12-C13-O14 -1°; hydrogen bond N17-H···N18 2.14 Å; hydrogen bond N18-H···O4 2.16 Å | 5.3 |
| 3 | C1-O2-C3-O4 0°; O2-C3-C5-C6 85°; C7-C8-S9-C10 178°; C8-S9-C10-C11 -129°; C11-C12-C13-O14 0°; hydrogen bond N17-H···N18 2.27 Å | 7.9 |
| 4 | C1-O2-C3-O4 1°; O2-C3-C5-C6 -143°; C7-C8-S9-C10 -53°; C8-S9-C10-C11 133°; C11-C12-C13-O14 0°; hydrogen bond N17-H···N18 2.21 Å | 9.9 |
| 5 | C1-O2-C3-O4 -1°; O2-C3-C5-C6 -171°; C7-C8-S9-C10 -61°; C8-S9-C10-C11 88°; C11-C12-C13-O14 0°; hydrogen bond O15-H···N16 2.12 Å | 18.7 |

**COC(=O)[C@H]1CC[C@H]([Si](C)(C)C)[C@H]2CO[C@H]3COCN[C@@]32C1**

| conformer | shape | energy above the lowest (kJ/mol) |
| --- | --- | --- |
| 1 | C1-O2-C3-O4 -1°; O2-C3-C5-C6 158°; C7-C8-Si9-C10 -173°; O15 on C16 equatorial; C22 on C21 axial; C13 on C21 equatorial | 0.0 |
| 2 | C1-O2-C3-O4 1°; O2-C3-C5-C6 72°; C7-C8-Si9-C10 -173°; O15 on C16 equatorial; C22 on C21 axial; C13 on C21 equatorial | 1.6 |
| 3 | C1-O2-C3-O4 0°; O2-C3-C5-C6 -68°; C7-C8-Si9-C10 67°; O15 on C16 equatorial; C22 on C21 axial; C13 on C21 equatorial | 4.1 |
| 4 | C1-O2-C3-O4 -2°; O2-C3-C5-C6 145°; C7-C8-Si9-C10 69° | 21.5 |
| 5 | C1-O2-C3-O4 0°; O2-C3-C5-C6 -75°; C7-C8-Si9-C10 -172° | 24.3 |